## Torsional energies, calculated (isolated molecules, the rest relaxed at each angle, atoms numbered as in the SMILES, hydrogens last, ±0.4 kJ/mol)

### NC(=O)[C@@H]1CC1=O

{"n1_c2_c4_c5_angle_degrees": 0, "torsional_energy_kj_per_mol": 16}
{"n1_c2_c4_c5_angle_degrees": 15, "torsional_energy_kj_per_mol": 15}
{"n1_c2_c4_c5_angle_degrees": 30, "torsional_energy_kj_per_mol": 12}
{"n1_c2_c4_c5_angle_degrees": 45, "torsional_energy_kj_per_mol": 11}
{"n1_c2_c4_c5_angle_degrees": 60, "torsional_energy_kj_per_mol": 9}
{"n1_c2_c4_c5_angle_degrees": 75, "torsional_energy_kj_per_mol": 9}
{"n1_c2_c4_c5_angle_degrees": 90, "torsional_energy_kj_per_mol": 9}
{"n1_c2_c4_c5_angle_degrees": 105, "torsional_energy_kj_per_mol": 9}
{"n1_c2_c4_c5_angle_degrees": 120, "torsional_energy_kj_per_mol": 9}
{"n1_c2_c4_c5_angle_degrees": 135, "torsional_energy_kj_per_mol": 8}
{"n1_c2_c4_c5_angle_degrees": 150, "torsional_energy_kj_per_mol": 5}
{"n1_c2_c4_c5_angle_degrees": 165, "torsional_energy_kj_per_mol": 2}
{"n1_c2_c4_c5_angle_degrees": 180, "torsional_energy_kj_per_mol": 0}
{"n1_c2_c4_c5_angle_degrees": 195, "torsional_energy_kj_per_mol": 0}
{"n1_c2_c4_c5_angle_degrees": 210, "torsional_energy_kj_per_mol": 2}
{"n1_c2_c4_c5_angle_degrees": 225, "torsional_energy_kj_per_mol": 6}
{"n1_c2_c4_c5_angle_degrees": 240, "torsional_energy_kj_per_mol": 10}
{"n1_c2_c4_c5_angle_degrees": 255, "torsional_energy_kj_per_mol": 16}
{"n1_c2_c4_c5_angle_degrees": 270, "torsional_energy_kj_per_mol": 20}
{"n1_c2_c4_c5_angle_degrees": 285, "torsional_energy_kj_per_mol": 23}
{"n1_c2_c4_c5_angle_degrees": 300, "torsional_energy_kj_per_mol": 23}
{"n1_c2_c4_c5_angle_degrees": 315, "torsional_energy_kj_per_mol": 21}
{"n1_c2_c4_c5_angle_degrees": 330, "torsional_energy_kj_per_mol": 19}
{"n1_c2_c4_c5_angle_degrees": 345, "torsional_energy_kj_per_mol": 17}

### CC(=O)C[C@@H]1CNC1=O

{"c2_c4_c5_c6_angle_degrees": 0, "torsional_energy_kj_per_mol": 23}
{"c2_c4_c5_c6_angle_degrees": 15, "torsional_energy_kj_per_mol": 16}
{"c2_c4_c5_c6_angle_degrees": 30, "torsional_energy_kj_per_mol": 9}
{"c2_c4_c5_c6_angle_degrees": 45, "torsional_energy_kj_per_mol": 5}
{"c2_c4_c5_c6_angle_degrees": 60, "torsional_energy_kj_per_mol": 5}
{"c2_c4_c5_c6_angle_degrees": 75, "torsional_energy_kj_per_mol": 9}
{"c2_c4_c5_c6_angle_degrees": 90, "torsional_energy_kj_per_mol": 15}
{"c2_c4_c5_c6_angle_degrees": 105, "torsional_energy_kj_per_mol": 21}
{"c2_c4_c5_c6_angle_degrees": 120, "torsional_energy_kj_per_mol": 27}
{"c2_c4_c5_c6_angle_degrees": 135, "torsional_energy_kj_per_mol": 21}
{"c2_c4_c5_c6_angle_degrees": 150, "torsional_energy_kj_per_mol": 13}
{"c2_c4_c5_c6_angle_degrees": 165, "torsional_energy_kj_per_mol": 7}
{"c2_c4_c5_c6_angle_degrees": 180, "torsional_energy_kj_per_mol": 6}
{"c2_c4_c5_c6_angle_degrees": 195, "torsional_energy_kj_per_mol": 9}
{"c2_c4_c5_c6_angle_degrees": 210, "torsional_energy_kj_per_mol": 11}
{"c2_c4_c5_c6_angle_degrees": 225, "torsional_energy_kj_per_mol": 12}
{"c2_c4_c5_c6_angle_degrees": 240, "torsional_energy_kj_per_mol": 10}
{"c2_c4_c5_c6_angle_degrees": 255, "torsional_energy_kj_per_mol": 6}
{"c2_c4_c5_c6_angle_degrees": 270, "torsional_energy_kj_per_mol": 2}
{"c2_c4_c5_c6_angle_degrees": 285, "torsional_energy_kj_per_mol": 0}
{"c2_c4_c5_c6_angle_degrees": 300, "torsional_energy_kj_per_mol": 2}
{"c2_c4_c5_c6_angle_degrees": 315, "torsional_energy_kj_per_mol": 7}
{"c2_c4_c5_c6_angle_degrees": 330, "torsional_energy_kj_per_mol": 14}
{"c2_c4_c5_c6_angle_degrees": 345, "torsional_energy_kj_per_mol": 20}